Geometry, computed (gas phase, Å, at the energy minimum):

C=CO[C@H](/C=C/S(C)(=O)=O)c1ccc(F)cc1, C12H13FO3S:

30
C=CO[C@H](/C=C/S(C)(=O)=O)c1ccc(F)cc1 C12H13FO3S
H 0.46 -0.65 1.98
O 0.71 -1.76 0.27
S -3.66 -1.01 -0.18
C 1.89 2.88 0.75
C 1.37 0.74 -0.97
H -1.55 -2.19 -0.47
C 1.93 -2.25 0.63
C 0.29 -0.57 0.90
H 3.73 -2.24 1.65
C 2.24 2.92 -0.59
C 2.00 1.88 -1.46
C -1.93 -1.28 -0.03
H 2.30 1.96 -2.49
H 1.17 -0.10 -1.62
H 2.67 -0.75 1.95
H -3.49 -1.50 -2.47
F 2.85 4.03 -1.06
C 2.81 -1.70 1.47
H -3.33 0.26 -2.14
H 2.12 -3.19 0.13
O -3.99 0.18 0.56
C 1.27 1.72 1.22
H 0.99 1.66 2.27
H 2.10 3.72 1.39
H -4.93 -0.53 -2.05
H -1.65 0.45 1.10
C -3.86 -0.65 -1.89
C -1.19 -0.43 0.66
C 1.01 0.65 0.38
O -4.32 -2.25 0.10

Rotational constants (GHz): 0.634, 0.218, 0.182

C=CO[C@H](/C=C\S(C)(=O)=O)c1ccc(F)cc1, C12H13FO3S:

30
C=CO[C@H](/C=C\S(C)(=O)=O)c1ccc(F)cc1 C12H13FO3S
O -1.63 2.72 2.53
C 3.12 0.09 -1.74
C 0.71 -0.62 -0.59
H -2.33 -3.73 -0.51
H -0.08 -0.50 -2.58
C 0.44 2.81 0.97
H -3.49 -3.12 1.51
H -2.56 1.96 0.13
C 2.01 -0.03 -2.55
C -1.64 0.09 -0.19
H -0.46 -1.16 1.11
H -2.33 -0.14 -1.00
H 2.09 0.15 -3.61
H 1.05 3.22 1.77
H 3.97 -0.03 0.22
S -0.81 1.84 1.76
O -1.05 -2.19 -0.58
C 1.85 -0.49 0.20
H -2.47 -1.60 1.73
H 1.79 -0.66 1.26
C -2.71 -2.48 1.15
H 1.02 2.17 0.32
O -0.16 0.73 2.39
C -2.07 -2.83 0.04
C -0.60 -0.99 0.04
H -0.04 3.61 0.42
C 0.80 -0.39 -1.96
F 4.29 0.44 -2.29
C -1.78 1.26 0.42
C 3.07 -0.13 -0.37

Rotational constants (GHz): 0.531, 0.329, 0.231